Geometry (computed, isolated molecules, Å, at the energy minimum):

CCO[C@@H]1C[C@@H](C(=O)O[C@H](O)CO)[C@@H]1CC, C11H20O5

Rotational constants (GHz): 1.002, 0.238, 0.216

36
C11H20O5
C 1.502 -4.053 -2.304
C 2.036 -2.678 -1.987
O 1.545 -2.301 -0.711
C 1.993 -1.030 -0.299
C 1.616 -0.826 1.173
C 0.334 -0.090 0.722
C -0.030 1.148 1.474
O 0.759 2.008 1.796
O -1.342 1.226 1.757
C -1.743 2.458 2.406
O -1.211 2.558 3.675
C -3.246 2.384 2.514
O -3.850 2.258 1.247
C 1.021 0.130 -0.658
C 0.152 0.071 -1.894
C -0.918 1.156 -1.881
H 1.822 -4.765 -1.546
H 0.414 -4.042 -2.329
H 1.869 -4.386 -3.274
H 1.721 -1.957 -2.747
H 3.131 -2.680 -1.964
H 3.042 -0.895 -0.576
H 2.295 -0.138 1.672
H 1.487 -1.734 1.755
H -0.520 -0.757 0.638
H -1.421 3.272 1.755
H -0.267 2.715 3.564
H -3.608 3.308 2.955
H -3.503 1.555 3.179
H -3.537 1.436 0.861
H 1.576 1.071 -0.613
H -0.315 -0.914 -1.953
H 0.776 0.184 -2.784
H -0.468 2.148 -1.828
H -1.536 1.114 -2.776
H -1.576 1.046 -1.018

CCO[C@@H]1C[C@@H](C(C)(C)CF)S[C@H]2[C@H](C)CCC[C@@H]2[C@@]1(C)OC, C19H35FO2S

Rotational constants (GHz): 0.253, 0.225, 0.150

58
C19H35FO2S
C -3.938 2.179 0.042
C -3.677 1.099 -0.991
O -2.351 1.156 -1.495
C -1.365 0.615 -0.620
C -0.305 1.710 -0.543
C 0.971 1.407 0.233
C 1.734 2.675 0.691
C 3.139 2.298 1.157
C 1.004 3.419 1.809
C 1.855 3.634 -0.483
F 2.451 3.005 -1.573
S 0.658 0.304 1.642
C 0.850 -1.296 0.791
C 1.180 -2.343 1.878
C 2.440 -1.995 2.664
C 1.344 -3.737 1.274
C 0.154 -4.147 0.428
C -0.087 -3.104 -0.650
C -0.371 -1.724 -0.042
C -0.929 -0.779 -1.147
C 0.004 -0.644 -2.342
O -2.156 -1.458 -1.482
C -2.603 -1.444 -2.822
H -3.293 2.054 0.912
H -3.756 3.164 -0.384
H -4.972 2.132 0.384
H -3.876 0.107 -0.582
H -4.325 1.242 -1.857
H -1.802 0.459 0.370
H -0.048 1.994 -1.565
H -0.816 2.568 -0.101
H 1.659 0.855 -0.406
H 3.684 3.191 1.467
H 3.095 1.611 2.000
H 3.698 1.822 0.352
H -0.006 3.708 1.521
H 0.940 2.795 2.700
H 1.551 4.324 2.076
H 0.884 4.002 -0.813
H 2.487 4.480 -0.211
H 1.729 -1.197 0.143
H 0.327 -2.372 2.567
H 3.285 -1.867 1.983
H 2.334 -1.080 3.241
H 2.684 -2.808 3.348
H 1.517 -4.451 2.082
H 2.246 -3.742 0.652
H 0.326 -5.125 -0.023
H -0.737 -4.235 1.056
H -0.922 -3.390 -1.285
H 0.805 -3.046 -1.282
H -1.206 -1.836 0.660
H 0.152 -1.598 -2.841
H -0.394 0.068 -3.064
H 0.979 -0.282 -2.020
H -3.589 -1.904 -2.806
H -1.957 -2.039 -3.473
H -2.687 -0.434 -3.220

CCO[C@@H]1C[C@H](C(C)(C)CF)S[C@@H]2[C@H](C)CCC[C@@H]2[C@]1(C)OC, C19H35FO2S

Rotational constants (GHz): 0.262, 0.223, 0.152

58
C19H35FO2S
C -4.173 2.739 -1.079
C -2.710 2.385 -0.973
O -2.579 1.315 -0.057
C -1.238 0.836 0.052
C -1.027 -0.210 -1.052
C 0.402 -0.444 -1.532
C 0.503 -1.372 -2.770
C 1.904 -1.272 -3.376
C 0.184 -2.829 -2.434
C -0.503 -0.944 -3.829
F -0.395 0.417 -4.103
S 1.473 -1.103 -0.214
C 1.545 0.392 0.820
C 2.945 0.601 1.420
C 4.029 0.717 0.360
C 3.264 -0.467 2.458
C 2.214 -0.472 3.560
C 0.816 -0.660 2.982
C 0.486 0.401 1.931
C -1.014 0.328 1.502
C -1.790 1.212 2.480
O -1.403 -1.037 1.626
C -2.789 -1.314 1.552
H -4.742 1.890 -1.454
H -4.309 3.577 -1.761
H -4.568 3.014 -0.104
H -2.311 2.105 -1.955
H -2.126 3.242 -0.615
H -0.570 1.692 -0.106
H -1.467 -1.151 -0.724
H -1.608 0.155 -1.899
H 0.834 0.518 -1.824
H 1.985 -1.932 -4.242
H 2.663 -1.560 -2.652
H 2.109 -0.253 -3.703
H 0.944 -3.250 -1.777
H 0.164 -3.428 -3.347
H -0.782 -2.929 -1.940
H -0.308 -1.479 -4.760
H -1.529 -1.135 -3.519
H 1.376 1.224 0.133
H 2.887 1.560 1.950
H 4.172 -0.230 -0.158
H 3.772 1.470 -0.388
H 4.975 1.005 0.819
H 4.259 -0.289 2.871
H 3.295 -1.446 1.967
H 2.265 0.477 4.104
H 2.423 -1.262 4.283
H 0.742 -1.642 2.514
H 0.070 -0.639 3.777
H 0.600 1.383 2.408
H -2.863 1.140 2.339
H -1.539 0.931 3.502
H -1.510 2.255 2.327
H -2.872 -2.395 1.463
H -3.313 -0.998 2.456
H -3.261 -0.840 0.691

CCO[C@@H]1C[C@@H](C(C)=O)CN1, C8H15NO2

Rotational constants (GHz): 3.320, 0.514, 0.507

26
C8H15NO2
C -2.688 -2.789 1.378
C -1.365 -2.091 1.579
O -1.423 -0.841 0.909
C -0.210 -0.129 0.980
C -0.460 1.249 0.338
C 0.369 1.256 -0.951
C 1.692 1.968 -0.794
C 2.308 2.538 -2.045
O 2.255 2.025 0.281
C 0.691 -0.251 -1.148
N 0.826 -0.793 0.198
H -2.866 -2.962 0.319
H -2.687 -3.750 1.891
H -3.504 -2.186 1.771
H -1.173 -1.918 2.645
H -0.540 -2.682 1.179
H 0.121 -0.063 2.020
H -0.148 2.048 1.006
H -1.521 1.353 0.127
H -0.170 1.660 -1.807
H 3.335 2.836 -1.857
H 2.265 1.813 -2.857
H 1.727 3.406 -2.360
H -0.150 -0.734 -1.644
H 1.590 -0.439 -1.734
H 1.727 -0.525 0.576

CCO[C@@H]1C[C@@H]([C@@H](C)c2ccnc(CC(=O)c3nnno3)n2)N1, C14H18N6O3

Rotational constants (GHz): 0.346, 0.223, 0.173

41
C14H18N6O3
C 2.408 3.445 0.696
C 2.715 2.662 1.959
O 2.044 1.414 2.036
C 2.495 0.460 1.103
C 1.596 0.340 -0.146
C 0.896 -0.804 0.613
C 0.599 -2.095 -0.136
C 0.076 -3.162 0.821
C -0.385 -1.809 -1.233
C -0.110 -2.045 -2.575
C -1.089 -1.706 -3.498
N -2.251 -1.155 -3.146
C -2.419 -0.966 -1.837
C -3.713 -0.336 -1.397
C -3.683 -0.022 0.075
O -4.402 -0.523 0.900
C -2.688 1.022 0.494
N -2.097 1.877 -0.281
N -1.321 2.619 0.584
N -1.443 2.233 1.766
O -2.363 1.156 1.766
N -1.560 -1.276 -0.869
N 2.073 -0.875 1.509
H 2.788 2.939 -0.191
H 1.335 3.586 0.584
H 2.884 4.425 0.750
H 2.384 3.215 2.835
H 3.794 2.496 2.050
H 3.574 0.579 0.958
H 1.003 1.214 -0.394
H 2.137 -0.016 -1.022
H -0.010 -0.462 1.119
H 1.534 -2.435 -0.588
H -0.866 -2.839 1.264
H -0.092 -4.108 0.308
H 0.803 -3.327 1.616
H 0.831 -2.473 -2.885
H -0.938 -1.871 -4.557
H -4.548 -1.010 -1.582
H -3.869 0.579 -1.969
H 1.878 -0.946 2.500

CCO[C@@H]1C[C@H]([C@@H](C)c2ccnc(CC(=O)c3nnno3)n2)N1, C14H18N6O3

Rotational constants (GHz): 0.398, 0.133, 0.112

41
C14H18N6O3
C -4.187 2.757 -2.732
C -3.297 2.473 -1.547
O -1.974 2.858 -1.880
C -1.088 2.641 -0.829
C 0.375 2.879 -1.198
C 0.667 1.527 -0.520
C 1.518 0.519 -1.282
C 2.970 0.978 -1.348
C 1.379 -0.818 -0.612
C 0.666 -1.866 -1.190
C 0.553 -3.037 -0.463
N 1.093 -3.175 0.752
C 1.747 -2.113 1.221
C 2.350 -2.263 2.591
C 1.669 -3.359 3.366
O 2.221 -4.316 3.844
C 0.193 -3.173 3.566
N -0.462 -2.060 3.441
N -1.757 -2.406 3.759
N -1.858 -3.619 4.044
O -0.565 -4.188 3.936
N 1.921 -0.946 0.605
N -0.785 1.228 -0.538
H -4.163 3.816 -2.980
H -3.851 2.191 -3.599
H -5.214 2.474 -2.508
H -3.312 1.408 -1.297
H -3.629 3.034 -0.665
H -1.425 3.195 0.056
H 0.853 3.762 -0.787
H 0.506 2.844 -2.278
H 1.073 1.646 0.488
H 1.100 0.440 -2.287
H 3.392 1.041 -0.346
H 3.033 1.959 -1.817
H 3.574 0.284 -1.929
H 0.208 -1.757 -2.161
H 0.013 -3.891 -0.849
H 2.250 -1.318 3.125
H 3.407 -2.515 2.519
H -1.163 0.868 0.329